# Calculated reaction enthalpies from bond strengths (gas phase, 298.15 K, bond dissociation enthalpies in kcal/mol, ±0.6 kcal/mol)

C=C(C)C1C(=O)NC1S(C)(=O)=O + hydrogen chloride, Cl → C=C(C)C1(Cl)C(=O)NC1S(C)(=O)=O + hydrogen, [H][H]; broken C-H in C=C(C)C1C(=O)NC1S(C)(=O)=O 84.3, Cl-H in hydrogen chloride, Cl 103.0; formed C-Cl in C=C(C)C1(Cl)C(=O)NC1S(C)(=O)=O 63.9, H-H in hydrogen, [H][H] 104.1; ΔH 187.3 - 168.0 = 19.3 kcal/mol